Molecules relaxed and distorted: calculated positions (Å); atoms in the order of the SMILES, hydrogens last

# CC(=O)NC[C@](N)(O)CCO

Relaxed:
25
positions
C -0.535 -2.221 2.827
C -0.808 -1.939 1.369
O -1.940 -1.953 0.915
N 0.292 -1.697 0.609
C 0.200 -1.321 -0.778
C 0.480 0.162 -0.993
N 0.408 0.415 -2.413
O 1.786 0.363 -0.447
C -0.548 1.024 -0.255
C -0.524 2.486 -0.641
O 0.814 2.975 -0.482
H -1.159 -1.565 3.429
H -0.831 -3.247 3.040
H 0.509 -2.087 3.102
H 1.172 -1.543 1.067
H 0.933 -1.890 -1.355
H -0.799 -1.568 -1.127
H 1.062 -0.196 -2.890
H 0.711 1.361 -2.609
H 1.910 1.316 -0.367
H -0.363 0.925 0.814
H -1.545 0.633 -0.456
H -0.848 2.612 -1.676
H -1.207 3.044 0.001
H 0.833 3.911 -0.682

35.9 kJ/mol higher:
25
positions
C -0.545 -2.238 2.849
C -0.784 -1.934 1.368
O -1.936 -1.913 0.939
N 0.308 -1.712 0.577
C 0.227 -1.305 -0.809
C 0.505 0.160 -0.980
N 0.385 0.410 -2.403
O 1.760 0.391 -0.434
C -0.541 0.999 -0.259
C -0.539 2.500 -0.600
O 0.807 2.952 -0.502
H -1.152 -1.566 3.402
H -0.839 -3.265 3.052
H 0.501 -2.085 3.070
H 1.162 -1.564 1.057
H 0.929 -1.886 -1.353
H -0.809 -1.588 -1.138
H 1.090 -0.178 -2.878
H 0.689 1.349 -2.602
H 1.896 1.317 -0.389
H -0.360 0.911 0.781
H -1.552 0.662 -0.457
H -0.834 2.596 -1.687
H -1.208 3.056 0.029
H 0.838 3.945 -0.701

# CC(=O)C[C@H]1C=CCC[C@@H]1S

Relaxed:
25
positions
C -1.977 1.430 2.953
C -1.757 0.562 1.742
O -2.680 0.047 1.149
C -0.317 0.357 1.325
C -0.149 -0.355 -0.011
C -0.600 0.538 -1.140
C 0.073 0.704 -2.280
C 1.336 -0.034 -2.604
C 1.540 -1.219 -1.668
C 1.298 -0.808 -0.222
S 1.795 -2.113 0.944
H -1.377 1.071 3.790
H -1.651 2.448 2.737
H -3.029 1.431 3.222
H 0.185 1.330 1.308
H 0.163 -0.221 2.120
H -0.792 -1.242 0.006
H -1.530 1.070 -0.985
H -0.311 1.396 -3.020
H 2.190 0.647 -2.539
H 1.305 -0.379 -3.639
H 2.544 -1.629 -1.773
H 0.834 -2.014 -1.923
H 1.968 0.022 0.025
H 0.940 -3.037 0.488

59.0 kJ/mol higher:
25
positions
C -1.944 1.428 2.901
C -1.757 0.579 1.735
O -2.664 0.034 1.161
C -0.372 0.355 1.293
C -0.139 -0.387 0.015
C -0.598 0.507 -1.157
C 0.059 0.683 -2.296
C 1.344 -0.025 -2.581
C 1.510 -1.218 -1.662
C 1.238 -0.821 -0.215
S 1.823 -2.130 0.926
H -1.348 1.079 3.804
H -1.667 2.462 2.787
H -3.023 1.437 3.254
H 0.186 1.314 1.260
H 0.169 -0.220 2.082
H -0.803 -1.219 0.004
H -1.565 1.104 -0.960
H -0.260 1.362 -2.983
H 2.187 0.661 -2.499
H 1.310 -0.403 -3.628
H 2.526 -1.620 -1.816
H 0.826 -1.985 -1.922
H 1.959 -0.004 0.024
H 0.904 -3.051 0.506

# CS(=O)(=O)[C@](N)(O)CC1CCC1

53.5 kJ/mol higher:
27
positions
C 3.397 -0.371 -0.235
S 2.483 1.034 0.355
O 3.120 1.387 1.640
O 2.388 1.953 -0.696
C 0.793 0.406 0.799
N 0.091 1.520 1.368
O 1.023 -0.665 1.781
C 0.130 -0.199 -0.371
C -1.310 -0.624 -0.112
C -2.046 -1.365 -1.247
C -3.326 -0.620 -0.844
C -2.454 0.434 -0.177
H 3.013 -0.701 -1.202
H 3.346 -1.209 0.488
H 4.422 -0.021 -0.365
H -0.152 2.106 0.633
H 0.665 1.999 2.023
H 1.488 -0.184 2.553
H 0.691 -1.157 -0.692
H 0.210 0.475 -1.200
H -1.388 -1.195 0.796
H -2.047 -2.467 -1.195
H -1.679 -1.073 -2.252
H -3.870 -1.153 -0.098
H -4.002 -0.305 -1.674
H -2.743 0.863 0.730
H -2.143 1.239 -0.907

Relaxed:
27
positions
C 3.407 -0.379 -0.243
S 2.494 1.006 0.365
O 3.079 1.405 1.622
O 2.360 1.969 -0.693
C 0.821 0.378 0.816
N 0.093 1.493 1.347
O 1.030 -0.612 1.778
C 0.133 -0.242 -0.383
C -1.306 -0.637 -0.112
C -2.046 -1.399 -1.233
C -3.327 -0.628 -0.848
C -2.426 0.426 -0.168
H 2.991 -0.690 -1.197
H 3.367 -1.176 0.492
H 4.426 -0.022 -0.371
H -0.172 2.131 0.608
H 0.661 2.008 2.012
H 1.465 -0.204 2.535
H 0.700 -1.133 -0.663
H 0.180 0.458 -1.221
H -1.368 -1.192 0.824
H -2.062 -2.487 -1.188
H -1.683 -1.088 -2.214
H -3.913 -1.178 -0.113
H -3.982 -0.298 -1.651
H -2.753 0.866 0.769
H -2.166 1.223 -0.868

# C=C(C)/N=C/C=C\Oc1ccccc1

Relaxed:
27
positions
C 1.791 0.459 3.638
C 2.724 0.806 2.743
C 4.196 0.689 2.984
N 2.400 1.403 1.509
C 1.532 0.816 0.774
C 1.096 1.409 -0.474
C 0.196 0.844 -1.288
O -0.320 -0.390 -1.034
C -1.546 -0.684 -1.585
C -1.780 -2.015 -1.909
C -3.009 -2.380 -2.438
C -3.999 -1.423 -2.645
C -3.754 -0.098 -2.310
C -2.529 0.282 -1.770
H 2.074 0.058 4.599
H 0.741 0.615 3.437
H 4.399 0.271 3.967
H 4.655 0.053 2.227
H 4.663 1.670 2.908
H 1.096 -0.142 1.066
H 1.524 2.359 -0.758
H -0.136 1.308 -2.207
H -0.995 -2.740 -1.747
H -3.193 -3.414 -2.694
H -4.955 -1.710 -3.060
H -4.522 0.649 -2.454
H -2.349 1.306 -1.479

474.6 kJ/mol higher:
27
positions
C 1.846 0.509 3.551
C 2.666 0.842 2.831
C 4.257 0.672 2.990
N 2.396 1.274 1.491
C 1.478 0.821 0.718
C 1.154 1.349 -0.442
C 0.206 0.837 -1.214
O -0.372 -0.332 -1.108
C -1.555 -0.713 -1.561
C -1.763 -2.010 -1.907
C -2.996 -2.381 -2.412
C -3.969 -1.495 -2.622
C -3.746 -0.199 -2.325
C -2.552 0.369 -1.800
H 2.085 0.068 4.630
H 0.705 0.582 3.407
H 4.403 0.280 3.897
H 4.656 0.131 2.223
H 4.634 1.727 3.006
H 1.124 -0.077 1.047
H 1.528 2.413 -0.816
H -0.089 1.322 -2.196
H -1.061 -2.707 -1.702
H -3.203 -3.378 -2.718
H -4.967 -1.744 -3.082
H -4.560 0.625 -2.414
H -2.382 1.246 -1.522